A distorted molecule: computed forces (hartree/bohr, ±0.00018) and positions (bohr); atoms in the order of the SMILES, hydrogens last

**C=CO[C@@H](/C=C\CF)C1CC1**

Energy above the relaxed shape: 0.0147 hartree

atom	Fx (hartree/bohr)	Fy (hartree/bohr)	Fz (hartree/bohr)	x (bohr)	y (bohr)	z (bohr)
C1	0.0192	-0.0011	-0.0302	0.335	-1.712	5.119
C2	-0.0160	-0.0023	0.0567	-1.987	-0.981	4.503
O3	-0.0069	0.0182	-0.0342	-2.894	-0.122	2.364
C4	0.0139	-0.0266	-0.0095	-1.155	0.156	0.318
C5	0.0533	0.0127	-0.0033	-0.642	-2.479	-0.786
C6	-0.0278	0.0294	0.0129	1.655	-3.384	-1.586
C7	-0.0245	-0.0363	-0.0054	4.129	-1.928	-1.554
F8	0.0078	-0.0004	-0.0022	5.924	-3.460	-0.437
C9	-0.0152	-0.0024	0.0104	-2.286	1.809	-1.649
C10	0.0077	-0.0240	-0.0130	-2.150	4.632	-1.271
C11	0.0277	0.0134	0.0019	-0.590	3.293	-3.258
H12	-0.0146	0.0022	0.0109	1.925	-1.873	3.769
H13	0.0028	-0.0053	0.0191	0.676	-2.283	6.990
H14	0.0197	-0.0038	-0.0226	-3.486	-0.888	6.035
H15	-0.0083	-0.0014	0.0059	0.653	1.004	0.922
H16	-0.0187	-0.0126	-0.0015	-2.234	-3.662	-0.931
H17	0.0029	-0.0043	-0.0021	1.718	-5.262	-2.358
H18	-0.0033	0.0266	0.0189	4.035	-0.250	-0.520
H19	0.0092	-0.0015	-0.0114	4.664	-1.460	-3.451
H20	-0.0001	0.0028	-0.0011	-3.981	1.026	-2.488
H21	0.0110	0.0059	0.0194	-1.216	5.287	0.349
H22	-0.0152	0.0116	-0.0089	-3.720	5.711	-1.829
H23	-0.0169	-0.0003	0.0048	1.490	3.176	-3.042
H24	-0.0075	-0.0004	-0.0156	-1.079	3.631	-5.165

Bond to hydrogen, length, relaxed length, force on H away from its neighbour:
C1–H12 2.092 2.037 -0.0183
C1–H13 1.986 2.037 0.0200
C2–H14 2.145 2.043 -0.0301
C4–H15 2.086 2.068 -0.0061
C5–H16 1.989 2.048 0.0226
C6–H17 2.031 2.047 0.0049
C7–H18 1.973 2.058 0.0327
C7–H19 2.026 2.060 0.0128
C9–H20 2.047 2.043 -0.0005
C10–H21 1.981 2.041 0.0230
C10–H22 1.985 2.039 0.0208
C11–H23 2.094 2.043 -0.0163
C11–H24 1.998 2.039 0.0167